## Calculated reaction enthalpies from bond strengths (gas phase, 298.15 K, bond dissociation enthalpies in kJ/mol, machine-learned potential, ±2 kJ/mol)

CC(=O)NCC(=O)N(C)CO + C (methane) -> CCO (ethanol) + CNC(=O)CNC(C)=O; broken C-N in CC(=O)NCC(=O)N(C)CO 392, C-H in C (methane) 438; formed C-C in CCO (ethanol) 364, N-H in CNC(=O)CNC(C)=O 454; ΔH 830 - 818 = 12 kJ/mol